Calculated isomers (gas phase, 298.15 K):

C11H12OS (±0.2 kcal/mol)

isomer,enthalpy above the lowest of these (kcal/mol)
O=C[C@@H](/C=C\C1CC1)c1cccs1,0.0
O=C[C@@H](/C=C/C1CC1)c1cccs1,0.4

C5H10N2O (±0.18 kcal/mol)

isomer,enthalpy above the lowest of these (kcal/mol)
NC/C(=N/O)C1CC1,0.3
NC/C(=N\O)C1CC1,0.0

C10H12O3 (±0.2 kcal/mol)

isomer,enthalpy above the lowest of these (kcal/mol)
C=C/C=C(/C(=C)C)C(=O)C(=O)OC,1.0
C=C/C=C(\C(=C)C)C(=O)C(=O)OC,0.0

C12H14Cl2 (±0.6 kcal/mol)

isomer,enthalpy above the lowest of these (kcal/mol)
Clc1ccc([C@@H](Cl)CC2CCC2)cc1,19.1
C=CCCC[C@@H](Cl)c1ccc(Cl)cc1,15.4
Clc1ccc(CC[C@@H](Cl)C2CC2)cc1,18.6
ClC[C@@H]1CC[C@H](c2ccc(Cl)cc2)C1,0.0

C8H11NO (±0.5 kcal/mol)

isomer,enthalpy above the lowest of these (kcal/mol)
N[C@@H]1CC[C@H]1c1ccco1,5.4
C=C(C)C1=C[C@@H](C(N)=O)C1,0.0
CC#C/N=C/C=C/CCO,40.4

C10H15N (±0.2 kcal/mol)

isomer,enthalpy above the lowest of these (kcal/mol)
N#C[C@@H]1CC[C@@H]2CCCC[C@H]21,0.0
N#C[C@@H]1CC[C@H]2CCCC[C@@H]21,0.4
N#C[C@@H]1CC[C@H]2CCCC[C@H]21,1.2
N#C[C@@H]1CC[C@@H]2CCCC[C@@H]21,1.0

C6H9ClF3NO (±0.2 kcal/mol)

isomer,enthalpy above the lowest of these (kcal/mol)
CN(/C=C/OC(F)(F)F)CCCl,0.0
CN(/C=C\OC(F)(F)F)CCCl,0.7

C7H11NO4 (±0.5 kcal/mol)

isomer,enthalpy above the lowest of these (kcal/mol)
CN(C)[C@@H]1C(=O)OC[C@H]1C(=O)O,13.3
COC(=O)[C@@H]1COC(=O)[C@H]1CN,10.1
NC(=O)[C@@H]1COC(=O)[C@H]1CCO,0.0